Calculated positions (Å), relaxed molecules. Atoms in the order of the SMILES, hydrogens last

atom x y z
N1 -3.333 0.273 -0.836
C2 -3.297 0.598 0.474
O3 -4.271 0.910 1.128
C4 -1.941 0.567 1.145
O5 -0.932 0.138 0.220
C6 0.320 0.150 0.713
O7 0.597 0.485 1.833
C8 1.290 -0.304 -0.314
C9 2.584 -0.347 -0.015
C10 3.623 -0.788 -0.992
F11 4.517 0.183 -1.203
F12 3.107 -1.124 -2.176
F13 4.291 -1.848 -0.528
H14 -4.219 0.285 -1.304
H15 -2.501 0.009 -1.326
H16 -1.982 -0.110 1.993
H17 -1.708 1.564 1.515
H18 0.915 -0.586 -1.286
H19 2.944 -0.060 0.964

Bonds of each atom but hydrogen, with their lengths:
N1: C2 1.350, H14 1.002, H15 1.001
C2: N1 1.350, O3 1.214, C4 1.513
O3: C2 1.214
C4: C2 1.513, O5 1.434, H16 1.086, H17 1.089
O5: C4 1.434, C6 1.346
C6: O5 1.346, O7 1.201, C8 1.484
O7: C6 1.201
C8: C6 1.484, C9 1.329, H18 1.079
C9: C8 1.329, C10 1.493, H19 1.082
C10: C9 1.493, F11 1.337, F12 1.335, F13 1.336
F11: C10 1.337
F12: C10 1.335
F13: C10 1.336

Double bonds: C2=O3, C6=O7, C8=C9

SMILES: NC(=O)COC(=O)/C=C/C(F)(F)F

---

atom x y z
C1 3.684 2.575 0.782
C2 2.899 1.701 1.049
C3 1.948 0.633 1.344
N4 0.871 0.629 0.376
C5 -0.296 0.018 0.645
O6 -0.534 -0.540 1.708
C7 -1.336 0.107 -0.473
N8 -0.682 0.320 -1.761
C9 -2.224 -1.131 -0.426
N10 -1.398 -2.311 -0.683
H11 4.374 3.349 0.555
H12 1.514 0.767 2.334
H13 2.467 -0.328 1.353
H14 1.005 0.973 -0.562
H15 -1.943 0.987 -0.245
H16 -0.413 -0.589 -2.121
H17 -1.335 0.719 -2.420
H18 -2.744 -1.166 0.533
H19 -2.967 -1.049 -1.219
H20 -0.915 -2.563 0.170
H21 -1.975 -3.100 -0.938

Bonds of each atom but hydrogen, with their lengths:
C1: C2 1.205, H11 1.061
C2: C1 1.205, C3 1.460
C3: C2 1.460, N4 1.448, H12 1.089, H13 1.092
N4: C3 1.448, C5 1.344, H14 1.008
C5: N4 1.344, O6 1.224, C7 1.530
O6: C5 1.224
C7: C5 1.530, N8 1.460, C9 1.524, H15 1.093
N8: C7 1.460, H16 1.014, H17 1.010
C9: C7 1.524, N10 1.463, H18 1.091, H19 1.090
N10: C9 1.463, H20 1.012, H21 1.010

Double bond: C5=O6
Triple bond: C1#C2

SMILES: C#CCNC(=O)[C@@H](N)CN